Bonds broken and formed, calculated (gas phase, 298.15 K, bond dissociation enthalpies in kcal/mol, machine-learned potential, ±0.6 kcal/mol)

C=CC(C)CC + hydrogen chloride, Cl -> C=CC(C)CCCl + hydrogen, [H][H]: ΔH 14.6 kcal/mol
  broken: C-H in C=CC(C)CC 101.2, Cl-H in hydrogen chloride, Cl 103.0
  formed: C-Cl in C=CC(C)CCCl 85.5, H-H in hydrogen, [H][H] 104.1

O=C(O)CC(O)COP(=O)(O)O + methane, C -> propionic acid, CCC(=O)O + O=P(O)(O)OCCO: ΔH 7.3 kcal/mol
  broken: C-C in O=C(O)CC(O)COP(=O)(O)O 82.7, C-H in methane, C 104.7
  formed: C-C in propionic acid, CCC(=O)O 86.7, C-H in O=P(O)(O)OCCO 93.4

COC(=O)CC=Cc1cccc(N(C)C)c1 + hydrogen, [H][H] -> CC=Cc1cccc(N(C)C)c1 + methyl formate, COC=O: ΔH -3.7 kcal/mol
  broken: C-C in COC(=O)CC=Cc1cccc(N(C)C)c1 74.5, H-H in hydrogen, [H][H] 104.1
  formed: C-H in CC=Cc1cccc(N(C)C)c1 82.9, C-H in methyl formate, COC=O 99.4

C#CC1C=CC=C1 + hydrogen, [H][H] -> acetylene, C#C + cyclopentadiene, C1=CCC=C1: ΔH -7.3 kcal/mol
  broken: C-C in C#CC1C=CC=C1 104.5, H-H in hydrogen, [H][H] 104.1
  formed: C-H in acetylene, C#C 133.2, C-H in cyclopentadiene, C1=CCC=C1 82.7

O=C1CC1c1ccc(Cl)cc1 + chlorine, ClCl -> O=C1CC1c1ccc(Cl)c(Cl)c1 + hydrogen chloride, Cl: ΔH -27.1 kcal/mol
  broken: C-H in O=C1CC1c1ccc(Cl)cc1 114.4, Cl-Cl in chlorine, ClCl 57.8
  formed: C-Cl in O=C1CC1c1ccc(Cl)c(Cl)c1 96.3, H-Cl in hydrogen chloride, Cl 103.0